Isomers (calculated, isolated molecules, 298.15 K)

C15H17N3O2S (±4 kJ/mol)

isomer                                 ΔH relative to the lowest isomer listed (kJ/mol)
CCOc1cccnc1C(=O)N[C@@H]1CCc2scnc2C1    0
CCOc1cc(Oc2nccs2)c2c(C(C)C)[nH]nc2c1   119
O=C(Cc1cccc(NO)n1)[C@@H]1CCCc2ncsc2C1  139

C5H8OS (±1.4 kJ/mol)

isomer             ΔH relative to the lowest isomer listed (kJ/mol)
O[C@@H]1CCC=C1S    0
CSC1=C[C@@H](O)C1  100
OC[C@@H]1C=C(S)C1  107
COC1=C[C@@H](S)C1  127

C11H18N6O (±3 kJ/mol)

isomer                                           ΔH relative to the lowest isomer listed (kJ/mol)
O=C(Nc1nn[nH]n1)[C@@H]1CN[C@H]2CCCC[C@@H]2C1     0
O=C(N[C@@H]1CN[C@@H]2CCCCC[C@H]21)n1ncnn1        46
CN[C@@H]1CNCC[C@H]1Cc1cc(C(N)=O)nnn1             93
CN(C[C@@H](CCCO)n1ncnn1)c1cc[nH]c1               152
C(=N/c1c[nH]nn1)/[C@@H]1CN[C@@H]2OCCNC[C@@H]2C1  170

C17H17N3O3 (±1.4 kJ/mol)

isomer                                          ΔH relative to the lowest isomer listed (kJ/mol)
N#Cc1ccnc2cc(/C=C/C[C@@]3(CCO)O[C@@H]3CO)cnc12  0
N#Cc1ccnc2cc(/C=C/C[C@@]3(CCO)O[C@H]3CO)cnc12   5
N#Cc1ccnc2cc(/C=C\C[C@@]3(CCO)O[C@@H]3CO)cnc12  8
N#Cc1ccnc2cc(/C=C\C[C@@]3(CCO)O[C@H]3CO)cnc12   9

C11H21N3 (±1 kJ/mol)

isomer                                  ΔH relative to the lowest isomer listed (kJ/mol)
NN[C@@]12CCC[C@@H]1[C@@H]1NCCC[C@H]1C2  0
NN[C@@]12CCC[C@@H]1[C@H]1NCCC[C@@H]1C2  2
NN[C@@]12CCC[C@@H]1[C@H]1NCCC[C@H]1C2   9
NN[C@@]12CCC[C@H]1[C@@H]1NCCC[C@@H]1C2  53

C14H18O3S (±1.2 kJ/mol)

isomer                                     ΔH relative to the lowest isomer listed (kJ/mol)
COc1ccc([C@@H]2CCC=C[C@H]2S(C)(=O)=O)cc1   0
COc1ccc([C@@H]2CCC=C[C@@H]2S(C)(=O)=O)cc1  5